Distorted molecules: computed positions (bohr), relaxed positions (bohr), forces (hartree/bohr, ±0.00018) and work on the way back, half of force times distance (hartree); atoms in the order of the SMILES, hydrogens last

**O/N=C(/Cc1ccc(Cl)cc1)c1ccco1**

atom x y z x0 y0 z0 Fx Fy Fz work
O1 4.735 -3.724 -3.084 4.735 -3.724 -3.084 0.0002 -0.0005 -0.0004 0.0000
N2 3.215 -1.677 -3.788 3.215 -1.677 -3.788 -0.0001 0.0002 0.0002 0.0000
C3 2.623 -0.272 -1.895 2.623 -0.272 -1.895 -0.0001 0.0001 -0.0003 0.0000
C4 0.912 1.917 -2.504 0.912 1.917 -2.504 -0.0003 0.0001 0.0005 0.0000
C5 -1.746 1.478 -1.556 -1.746 1.478 -1.556 -0.0007 -0.0002 -0.0001 0.0000
C6 -2.870 3.117 0.168 -2.870 3.117 0.168 -0.0001 0.0010 0.0010 0.0000
C7 -5.320 2.709 1.024 -5.320 2.709 1.024 -0.0213 0.0314 0.0328 0.0000
C8 -6.647 0.627 0.143 -6.647 0.627 0.143 -0.0015 0.0013 0.0020 0.0000
Cl9 -9.697 0.092 1.210 -9.697 0.092 1.210 0.0001 -0.0002 -0.0003 0.0000
C10 -5.567 -1.042 -1.570 -5.567 -1.042 -1.570 -0.0001 0.0004 -0.0001 0.0000
C11 -3.122 -0.603 -2.411 -3.122 -0.603 -2.411 0.0008 0.0001 -0.0001 0.0000
C12 3.377 -0.659 0.712 3.377 -0.659 0.712 0.0001 -0.0003 0.0006 0.0000
C13 4.643 -2.489 2.027 4.643 -2.489 2.027 -0.0003 -0.0001 -0.0007 0.0000
C14 4.684 -1.689 4.597 4.684 -1.689 4.597 0.0005 0.0000 0.0003 0.0000
C15 3.458 0.560 4.667 3.458 0.560 4.667 -0.0003 0.0001 -0.0007 0.0000
O16 2.648 1.224 2.335 2.648 1.224 2.335 0.0001 0.0000 0.0001 0.0000
H17 5.034 -4.533 -4.680 5.034 -4.533 -4.680 0.0000 0.0002 0.0004 0.0000
H18 0.908 2.133 -4.550 0.908 2.133 -4.550 0.0001 0.0000 0.0000 0.0000
H19 1.663 3.643 -1.670 1.663 3.643 -1.670 0.0000 -0.0001 -0.0002 0.0000
H20 -1.814 4.722 0.864 -1.814 4.722 0.864 0.0000 0.0001 0.0000 0.0000
H21 -6.279 4.106 2.494 -6.193 3.979 2.361 0.0231 -0.0340 -0.0356 0.0055
H22 -6.633 -2.651 -2.232 -6.633 -2.651 -2.232 -0.0001 0.0000 0.0001 0.0000
H23 -2.261 -1.897 -3.740 -2.261 -1.897 -3.740 -0.0001 0.0001 0.0001 0.0000
H24 5.423 -4.184 1.237 5.423 -4.184 1.237 0.0000 0.0002 0.0001 0.0000
H25 5.520 -2.654 6.178 5.520 -2.654 6.178 0.0000 -0.0001 0.0001 0.0000
H26 3.023 1.865 6.159 3.023 1.865 6.159 0.0000 0.0002 0.0003 0.0000

Sum of the work: 0.0055 hartree. Energy above the relaxed shape: 0.0061 hartree

**O=C1[C@@H](Cl)CC[C@H]1c1ccco1**

atom x y z x0 y0 z0 Fx Fy Fz work
O1 2.034 -4.341 -0.003 1.944 -4.280 0.300 -0.1191 0.0544 0.0172 0.0096
C2 -0.123 -3.030 0.135 0.050 -3.046 0.125 0.1633 -0.0400 -0.0340 0.0146
C3 -2.558 -3.776 1.276 -2.555 -3.808 1.127 0.0057 -0.0153 -0.0124 0.0012
Cl4 -2.722 -3.204 4.460 -2.596 -2.977 4.407 0.0009 0.0159 0.0338 0.0010
C5 -4.340 -2.292 -0.249 -4.371 -2.166 -0.364 0.0448 0.0448 -0.0471 0.0048
C6 -2.754 0.371 -0.625 -2.941 0.329 -0.709 -0.0526 -0.0732 -0.1829 0.0141
C7 -0.157 -0.401 -1.359 -0.210 -0.491 -1.240 -0.0150 -0.0129 0.1841 0.0119
C8 1.970 1.186 -0.493 1.788 1.338 -0.548 0.0039 0.0056 -0.0952 0.0027
C9 3.914 2.162 -1.901 3.810 2.295 -1.798 0.0132 0.0297 0.0677 0.0048
C10 5.260 4.113 0.185 5.077 3.934 -0.054 -0.0319 -0.0845 -0.1266 0.0256
C11 3.706 3.733 2.002 3.721 3.840 2.112 0.0124 0.0750 0.1138 0.0104
O12 1.666 2.378 1.612 1.706 2.267 1.852 -0.0164 -0.0099 0.0659 0.0081
H13 -2.689 -5.757 1.195 -2.861 -5.832 1.016 -0.0056 -0.0256 -0.0103 0.0024
H14 -4.616 -3.053 -2.140 -4.686 -3.063 -2.199 0.0085 -0.0075 -0.0019 -0.0002
H15 -6.142 -2.038 0.377 -6.187 -1.951 0.571 -0.0467 0.0096 0.0303 0.0044
H16 -3.609 1.459 -2.368 -3.715 1.487 -2.220 0.0088 -0.0163 0.0395 0.0022
H17 -2.941 1.298 0.861 -2.999 1.416 1.037 -0.0086 0.0882 0.1330 0.0172
H18 0.113 -0.838 -3.053 0.017 -0.929 -3.247 0.0152 -0.0350 -0.1487 0.0153
H19 4.375 1.781 -3.812 4.339 1.872 -3.715 0.0069 -0.0042 -0.0090 -0.0008
H20 6.936 4.920 -0.385 6.760 5.028 -0.376 0.0301 0.0227 0.0079 -0.0014
H21 3.987 4.726 3.894 3.917 4.735 3.924 -0.0179 -0.0216 -0.0249 0.0002

Sum of the work: 0.1481 hartree. Energy above the relaxed shape: 0.1520 hartree

**CC#C[C@H](O)/C=C\C**

atom x y z x0 y0 z0 Fx Fy Fz work
C1 -1.989 4.572 -4.697 -1.985 4.560 -4.702 0.0177 -0.0083 0.0013 0.0001
C2 -1.603 2.998 -2.445 -1.632 2.984 -2.468 -0.0103 0.0335 -0.0563 0.0006
C3 -1.302 1.648 -0.698 -1.320 1.676 -0.625 0.0079 -0.0345 0.0626 0.0017
C4 -0.954 0.130 1.637 -0.984 0.109 1.641 -0.0165 -0.0248 -0.0043 0.0005
O5 -1.979 1.289 3.876 -2.038 1.313 3.816 -0.0454 0.0281 -0.0301 0.0026
C6 1.796 -0.298 2.178 1.762 -0.318 2.191 -0.0061 -0.0233 -0.0038 0.0003
C7 3.036 -2.514 1.993 3.002 -2.504 2.007 -0.0103 0.0143 -0.0056 0.0002
C8 1.981 -5.007 1.129 1.980 -5.009 1.188 -0.0148 0.0039 0.0502 0.0015
H9 -0.222 5.471 -5.254 -0.226 5.492 -5.220 -0.0006 0.0031 0.0038 0.0001
H10 -2.569 3.518 -6.347 -2.612 3.430 -6.300 -0.0047 -0.0078 0.0003 0.0005
H11 -3.373 5.982 -4.329 -3.400 6.011 -4.348 -0.0105 0.0131 0.0024 0.0003
H12 -2.039 -1.718 1.368 -1.937 -1.695 1.328 0.0185 0.0215 0.0006 0.0012
H13 -3.625 2.132 3.268 -3.584 2.111 3.303 0.0447 -0.0220 0.0207 0.0015
H14 2.716 1.364 2.854 2.757 1.363 2.798 0.0081 0.0078 0.0023 0.0001
H15 5.020 -2.431 2.455 4.995 -2.482 2.483 0.0031 -0.0045 0.0011 0.0001
H16 2.845 -5.688 -0.490 2.914 -5.631 -0.540 0.0180 -0.0109 -0.0335 0.0011
H17 -0.054 -4.989 0.861 -0.043 -4.973 0.831 -0.0001 0.0039 -0.0033 0.0001
H18 2.300 -6.435 2.635 2.354 -6.439 2.623 0.0011 0.0071 -0.0082 0.0001

Sum of the work: 0.0125 hartree. Energy above the relaxed shape: 0.0128 hartree

**C=CC/C=C\C=N\[N+](=O)[O-]**

atom x y z x0 y0 z0 Fx Fy Fz work
C1 2.544 -4.253 0.525 2.523 -4.305 0.534 -0.0237 0.0081 -0.0040 0.0000
C2 0.605 -3.917 2.125 0.588 -3.895 2.092 -0.0114 0.0156 -0.0255 0.0007
C3 -1.781 -2.369 1.523 -1.707 -2.321 1.494 0.0367 0.0212 -0.0096 0.0020
C4 -1.928 -1.624 -1.231 -1.931 -1.654 -1.244 -0.0061 -0.0074 0.0001 0.0001
C5 -1.362 0.598 -2.341 -1.364 0.569 -2.322 0.0015 -0.0090 -0.0002 0.0001
C6 -0.337 2.698 -0.927 -0.387 2.710 -0.932 -0.0053 0.0100 0.0080 0.0002
N7 0.140 4.763 -2.108 0.147 4.744 -2.139 0.0036 -0.0039 -0.0106 0.0002
N8 1.195 6.720 -0.501 1.146 6.684 -0.468 -0.0452 -0.0486 0.0421 0.0027
O9 0.559 6.694 1.732 0.510 6.709 1.745 0.0040 0.0051 -0.0018 -0.0001
O10 2.494 8.167 -1.517 2.522 8.176 -1.513 0.0391 0.0433 -0.0309 0.0007
H11 2.602 -3.504 -1.407 2.575 -3.514 -1.350 -0.0035 -0.0013 0.0112 0.0004
H12 4.045 -5.433 1.065 4.110 -5.442 1.121 0.0199 -0.0107 0.0067 0.0009
H13 0.582 -4.680 3.987 0.622 -4.715 3.967 0.0053 -0.0083 0.0100 0.0002
H14 -3.414 -3.401 2.047 -3.388 -3.384 2.045 -0.0170 -0.0123 0.0040 -0.0003
H15 -1.736 -0.673 2.719 -1.697 -0.638 2.685 -0.0018 -0.0038 -0.0009 -0.0001
H16 -2.576 -3.132 -2.469 -2.576 -3.161 -2.472 0.0004 0.0021 0.0007 0.0000
H17 -1.588 0.798 -4.394 -1.596 0.832 -4.335 0.0020 0.0018 0.0119 0.0004
H18 -0.095 2.605 1.140 -0.096 2.601 1.096 0.0017 -0.0021 -0.0110 0.0002

Sum of the work: 0.0082 hartree. Energy above the relaxed shape: 0.0080 hartree

**OC[C@H](Br)CC[C@H]1CO1**

atom x y z x0 y0 z0 Fx Fy Fz work
O1 -3.536 5.629 -0.282 -3.740 5.604 -0.077 -0.0439 -0.0068 0.0066 0.0052
C2 -2.691 3.480 -1.593 -2.979 3.550 -1.586 -0.1289 0.0670 -0.0414 0.0208
C3 -0.716 2.268 -0.642 -0.842 2.021 -0.448 0.0900 -0.1462 0.1105 0.0231
Br4 2.449 4.228 0.016 2.097 4.270 -0.101 -0.0212 -0.0086 -0.0085 0.0040
C5 -0.323 -0.226 -2.170 -0.154 -0.237 -2.073 0.1642 0.0539 0.1331 0.0200
C6 2.178 -2.146 -0.855 1.810 -2.003 -0.922 -0.0107 0.1198 -0.0725 0.0130
C7 1.050 -3.110 1.285 0.863 -3.335 1.394 -0.1753 -0.0913 -0.0647 0.0231
C8 2.326 -3.759 3.298 2.531 -3.940 3.509 0.1503 -0.0789 0.1671 0.0402
O9 0.515 -1.825 3.524 0.792 -1.877 3.678 0.0323 0.0462 0.0232 0.0051
H10 -2.343 6.807 0.307 -2.278 6.651 0.190 0.0252 0.0013 -0.0009 0.0008
H11 -2.318 4.050 -3.448 -2.447 4.158 -3.491 0.0048 0.0096 -0.0386 0.0010
H12 -4.444 2.091 -1.787 -4.624 2.316 -1.740 0.0343 0.0292 0.0099 0.0004
H13 -1.233 1.182 1.189 -1.274 1.488 1.487 0.0128 0.0431 -0.0107 0.0047
H14 -1.906 -0.954 -2.457 -1.902 -1.297 -2.405 -0.1346 -0.0802 -0.0161 0.0131
H15 0.394 0.465 -3.668 0.496 0.435 -3.912 0.0532 0.0329 -0.1235 0.0173
H16 2.211 -3.210 -2.618 2.336 -3.428 -2.321 0.0198 -0.0149 0.0158 0.0052
H17 4.001 -0.841 -0.184 3.515 -0.947 -0.443 -0.0486 -0.0344 -0.0320 0.0178
H18 -1.026 -4.256 1.090 -0.802 -4.507 1.138 0.0611 0.0188 -0.0165 0.0041
H19 2.254 -5.418 4.845 2.099 -5.528 4.722 -0.0128 0.0338 -0.0463 0.0020
H20 4.762 -3.383 3.195 4.499 -3.393 3.401 -0.0720 0.0058 0.0056 0.0100

Sum of the work: 0.2309 hartree. Energy above the relaxed shape: 0.2366 hartree